## Computed bonds broken and formed (isolated molecules, 298.15 K, bond dissociation enthalpies in kJ/mol, ±2 kJ/mol)

O=C(O)CCC(=O)Br + [H][H] → O=CCCC(=O)Br + O; broken C-O in O=C(O)CCC(=O)Br 462.4, H-H in [H][H] 435.4; formed C-H in O=CCCC(=O)Br 378.7, O-H in O 496.4; ΔH 897.8 - 875.1 = 22.7 kJ/mol

O=CC1COC(C(=O)O)C1 + O → OO + O=CC1COC(C=O)C1; broken O-C in O=CC1COC(C(=O)O)C1 455.4, O-H in O 496.4; formed O-O in OO 209.5, C-H in O=CC1COC(C=O)C1 374.3; ΔH 951.8 - 583.8 = 368.0 kJ/mol